**Isomers of C11H18BN5O3 (computed, gas phase, 298.15 K, ±0.013 eV)**

isomer,enthalpy above the lowest of these (eV)
Nc1nn(/C=C/[C@]23CNCC[C@@H]2CNO3)cc1B(O)O,0.108
Nc1nn(/C=C\[C@]23CNCC[C@H]2CNO3)cc1B(O)O,0.091
Nc1nn(/C=C\[C@]23CNCC[C@@H]2CNO3)cc1B(O)O,0.352
Nc1nn(/C=C/[C@]23CNCC[C@H]2CNO3)cc1B(O)O,0.000